Calculated tautomers (isolated molecules, 298.15 K, ±0.014 to 0.03 eV):

| tautomer A | tautomer B | ΔH (A to B) (eV) | ΔG (A to B) (eV) |
| --- | --- | --- | --- |
| OCc1cccc2c1N=C(S)C2 | OCc1cccc2cc(S)[nH]c12 | -0.236 | -0.251 |
| OCc1cccc2c1NC(=S)C2 | OCc1cccc2cc(S)[nH]c12 | 0.076 | 0.057 |
| N=C1CC(C2CC2)=NN1 | Nc1cc(C2CC2)[nH]n1 | -0.572 | -0.570 |
| NC1=NN=C(C2CC2)C1 | Nc1cc(C2CC2)[nH]n1 | -0.554 | -0.559 |
| N=c1cc(C2CC2)[nH][nH]1 | Nc1cc(C2CC2)[nH]n1 | -0.862 | -0.880 |
| Nc1cc(C2CC2)n[nH]1 | Nc1cc(C2CC2)[nH]n1 | -0.077 | -0.066 |
| O=C1OC([N+](=O)[O-])CC1=[N+]([O-])O | O=C1OC([N+](=O)[O-])CC1[N+](=O)[O-] | -0.239 | -0.267 |
| O=[N+]([O-])c1cc([NH+]([O-])O)oc1O | O=C1OC([N+](=O)[O-])CC1[N+](=O)[O-] | -1.735 | -1.741 |
| O=[N+]([O-])C1=C(O)OC(=[N+]([O-])O)C1 | O=C1OC([N+](=O)[O-])CC1[N+](=O)[O-] | -1.125 | -1.142 |
| O=[N+]([O-])C1=C(O)OC([N+](=O)[O-])C1 | O=C1OC([N+](=O)[O-])CC1[N+](=O)[O-] | -0.480 | -0.507 |
| CN(C)c1cccc(C(=O)OC=C(N)O)c1 | CN(C)c1cccc(C(=O)OCC(N)=O)c1 | -1.080 | -1.086 |
| CN(C)c1cccc(C(=O)OCC(=N)O)c1 | CN(C)c1cccc(C(=O)OCC(N)=O)c1 | -0.507 | -0.541 |
| CC(O)=C(O)C=O | CC(=O)C(O)C=O | 0.054 | 0.019 |
| CC(O)C(=O)C=O | CC(=O)C(O)C=O | -0.253 | -0.253 |
| CC(=O)C(O)=CO | CC(=O)C(O)C=O | 0.112 | 0.107 |
| C=C(O)C(O)C=O | CC(=O)C(O)C=O | -0.468 | -0.501 |
| CN(C)N1CCC(=[N+]([O-])O)CC1=O | CN(C)N1CCC([N+](=O)[O-])CC1=O | -0.516 | -0.487 |
| CN(C)N1CCC(=[N+]([O-])O)C=C1O | CN(C)N1CCC([N+](=O)[O-])CC1=O | -0.943 | -0.957 |
| CN(C)N1CCC([N+](=O)[O-])C=C1O | CN(C)N1CCC([N+](=O)[O-])CC1=O | -0.693 | -0.711 |
| C=C(O)c1cccc(C(C)(C)C)c1F | CC(=O)c1cccc(C(C)(C)C)c1F | -0.525 | -0.536 |
| C=C(O)c1ccnc(Cl)n1 | CC(=O)c1ccnc(Cl)n1 | -0.315 | -0.348 |
| S=C1CC(S)=CC=N1 | Sc1ccnc(S)c1 | -1.129 | -1.120 |
| S=C1C=C(S)N=CC1 | Sc1ccnc(S)c1 | -1.028 | -1.012 |
| S=C1CC=NC(=S)C1 | Sc1ccnc(S)c1 | -1.327 | -1.329 |
| S=c1cc[nH]c(S)c1 | Sc1ccnc(S)c1 | -0.421 | -0.401 |
| CC(C)=C1NC=CC=C1C(=N)O | CC(C)c1ncccc1C(N)=O | -1.486 | -1.486 |
| CC(C)=C1N=CC=CC1C(N)=O | CC(C)c1ncccc1C(N)=O | -1.114 | -1.069 |
| CC(C)c1ncccc1C(=N)O | CC(C)c1ncccc1C(N)=O | -0.504 | -0.513 |
| CC(C)=C1NC=CC=C1C(N)=O | CC(C)c1ncccc1C(N)=O | -1.004 | -0.990 |
| C=C(O)OCN=C(O)OCC | CCOC(=O)NCOC(C)=O | -2.017 | -2.058 |
| CCOC(O)=NCOC(C)=O | CCOC(=O)NCOC(C)=O | -0.800 | -0.842 |
| C=C(O)OCNC(=O)OCC | CCOC(=O)NCOC(C)=O | -1.186 | -1.214 |
| OC=CNc1cccc(Cc2ccccc2)c1 | O=CCNc1cccc(Cc2ccccc2)c1 | -0.276 | -0.229 |
| OCC=Nc1cccc(Cc2ccccc2)c1 | O=CCNc1cccc(Cc2ccccc2)c1 | -0.178 | -0.182 |